Computed binding of pairs of molecules (isolated molecules, best geometry found, against the relaxed molecules far apart, machine-learned potential, ±0.1 kcal/mol)

pair                          interaction energy (kcal/mol)  closest contact
ClC1=CCCC1 with C1CO1         -4.1                           H···O 2.67 Å
C[N+](C)(C)C with C1CCCC1     -4.8                           H···H 2.34 Å
O=[N+]([O-])/C=C/Cl with CSC  -5.2                           O···H 2.52 Å
CCO with O=CC=O               -5.8                           H···O 2.55 Å

20
ClC1=CCCC1 and C1CO1, interaction energy -4.1 kcal/mol
Cl -0.423 -1.882 -1.850
C -1.004 -0.657 -0.784
C -1.547 -0.874 0.412
C -1.962 0.432 1.036
C -1.247 1.482 0.159
C -0.973 0.787 -1.185
H -1.707 -1.846 0.853
H -3.050 0.541 0.999
H -1.670 0.505 2.084
H -1.820 2.400 0.051
H -0.288 1.729 0.613
H -0.016 1.070 -1.615
H -1.754 0.979 -1.926
C 2.156 -0.787 0.802
C 2.881 -0.644 -0.457
O 2.001 0.386 0.000
H 1.283 -1.425 0.837
H 2.679 -0.630 1.736
H 3.931 -0.383 -0.438
H 2.531 -1.183 -1.327

17
O=[N+]([O-])/C=C/Cl and CSC, interaction energy -5.2 kcal/mol
O 1.531 3.282 -0.498
N 1.222 2.145 -0.171
O 0.449 1.421 -0.787
C 1.835 1.648 1.045
C 1.562 0.415 1.458
Cl 2.260 -0.202 2.887
H 2.485 2.361 1.521
H 0.896 -0.259 0.932
C -2.120 -0.675 0.294
S -0.885 -1.965 0.073
C -0.582 -1.749 -1.689
H -1.709 0.297 0.026
H -2.404 -0.672 1.344
H -3.000 -0.885 -0.310
H 0.158 -2.489 -1.983
H -1.497 -1.921 -2.252
H -0.200 -0.752 -1.891